Computed deprotonation enthalpies (gas phase, 298.15 K, ±2 kJ/mol)

O=CCC(=O)N=CB(O)O

ion formed: atom | deprotonation enthalpy (kJ/mol)
- O=C[CH-]C(=O)N=CB(O)O: C | 1374
- O=CCC(=O)N=CB([O-])O: O | 1416

C#CCCC(=O)N=[N+]=[N-]

- C#CC[CH-]C(=O)N=[N+]=[N-]: C | 1474
- [C-]#CCCC(=O)N=[N+]=[N-]: C | 1568